Electron affinities of radicals, calculated (gas phase, 298.15 K, ±0.5 kcal/mol)

{"radical": "CC(C)CS[CH]C(N)=O", "anion": "CC(C)CS[CH-]C(N)=O", "electron_affinity_kcal_per_mol": 42.0}
{"radical": "CC(C)CSCC([NH])=O", "anion": "CC(C)CSCC([NH-])=O", "electron_affinity_kcal_per_mol": 70.5}
{"radical": "CC(C)(C[O])C[N+](=O)[O-]", "anion": "CC(C)(C[O-])C[N+](=O)[O-]", "electron_affinity_kcal_per_mol": 58.4}
{"radical": "[C]#CC1CCCC1O", "anion": "[C-]#CC1CCCC1O", "electron_affinity_kcal_per_mol": 75.2}
{"radical": "C#CC1CCCC1[O]", "anion": "C#CC1CCCC1[O-]", "electron_affinity_kcal_per_mol": 50.3}